Enthalpies of isomers, computed (isolated molecules, 298.15 K)

**C12H12N8O3 (±4 kJ/mol)**

isomer: relative enthalpy (kJ/mol)
O=C(Nc1ncn[nH]1)c1ncc(N(CCO)c2cnccn2)o1: 0.0
COC(=O)c1nc2nc(NO)cnc2nc1[C@H](C)c1nnc[nH]1: 103.4
CC(=O)c1nnc2nc(OC(=O)n3ncnn3)[nH]c2c1C(C)C: 136.8
ONc1cc(NCc2nnno2)cc(COc2cnccn2)n1: 314.7

**C9H15FO2 (±0.9 kJ/mol)**

CC(C)(C)[C@H]1C(=O)OC[C@@H]1CF: 0.0
CC(C)(C)[C@H]1C(=O)OC[C@H]1CF: 10.2

**C13H16 (±1 kJ/mol)**

C=C[C@H]1CCC[C@@H]1c1ccccc1: 0.0
C=C[C@H]1CCC[C@H]1c1ccccc1: 4.7

**C12H10N2O2 (±3 kJ/mol)**

O=C(O)N(c1ccccc1)c1ccncc1: 0.0
COC(=O)c1cnc(-c2ccccc2)nc1: 23.8
COC(=O)c1ncc(-c2ccccc2)cn1: 60.6
COc1ccc(-c2ccnc(C=O)n2)cc1: 120.9
O=[N+]([O-])c1cccc(Cc2ccccc2)n1: 306.0
O=[N+]([O-])c1ccccc1Cc1ccncc1: 316.7

**C12H9FO2 (±3 kJ/mol)**

COC(=O)c1ccc2cccc(F)c2c1: 0.0
CC(=O)Oc1ccc2cccc(F)c2c1: 2.3
CC(=O)Oc1cccc2ccc(F)cc12: 2.8
COC(=O)c1cccc2ccc(F)cc12: 9.6
CC(=O)c1ccc(-c2ccc(F)cc2)o1: 87.1
Fc1ccc(-c2ccc([C@H]3CO3)o2)cc1: 222.3
CC#CC(=O)CC(=O)c1ccc(F)cc1: 227.6
C#CCC(=O)CC(=O)c1ccc(F)cc1: 235.2

**C13H22N4OS2 (±1.3 kJ/mol)**

CCN(CS[C@H]1C[C@H]2CO[C@H](N)S[C@@H]2C1)c1ncc[nH]1: 0.0
CCN(CS[C@H]1C[C@@H]2CO[C@H](N)S[C@@H]2C1)c1ncc[nH]1: 0.8
CCN(CS[C@H]1C[C@H]2CO[C@H](N)S[C@H]2C1)c1ncc[nH]1: 2.8
CCN(CS[C@H]1C[C@H]2CO[C@@H](N)S[C@H]2C1)c1ncc[nH]1: 3.8

**C14H12O2 (±3 kJ/mol)**

CC(=O)c1ccc2cccc(C(C)=O)c2c1: 0.0
C=Cc1cccc2ccc(C(=O)OC)cc12: 35.7
C=Cc1ccc2cccc(C(=O)OC)c2c1: 39.5
O=CCOc1cccc(-c2ccccc2)c1: 102.3

**C10H18O2 (±0.9 kJ/mol)**

C=CO[C@H](/C=C/C(C)C)COC: 0.0
C=CO[C@H](/C=C\C(C)C)COC: 2.7